Computed electron affinities of radicals (gas phase, 298.15 K, machine-learned potential, ±0.5 kcal/mol)

radical,anion,electron affinity (kcal/mol)
C=C(C)C1C=C1C[NH],C=C(C)C1C=C1C[NH-],24.8
C=CCC1=CC1C[NH],C=CCC1=CC1C[NH-],19.3
C=CCC1C=C1[CH]C(=O)O,C=CCC1C=C1[CH-]C(=O)O,48.9
C=CCC1C=C1CC([O])=O,C=CCC1C=C1CC(=O)[O-],86.7